## Conformers (calculated, isolated molecules, atoms numbered as in the SMILES, hydrogens last, ±0.4 kJ/mol)

### CP(C)[C@]1([C@H](N)O)C[C@](CS(N)(=O)=O)(C(F)F)S[C@@H]1CCO

conformer	shape	energy above the lowest (kJ/mol)
1	C1-P2-C4-C5 156°; P2-C4-C5-N6 43°; C4-C5-N6-H30 97°; C4-C5-O7-H32 158°; C8-C9-C10-S11 160°	0.0
2	C1-P2-C4-C5 56°; P2-C4-C5-N6 41°; C4-C5-N6-H30 93°; C4-C5-O7-H32 160°; C8-C9-C10-S11 -68°	9.7
3	C1-P2-C4-C5 72°; P2-C4-C5-N6 -62°; C4-C5-N6-H30 -68°; C4-C5-O7-H32 -40°; C8-C9-C10-S11 -52°	10.0
4	C1-P2-C4-C5 83°; P2-C4-C5-N6 -59°; C4-C5-N6-H30 83°; C4-C5-O7-H32 162°; C8-C9-C10-S11 160°	18.6
5	C1-P2-C4-C5 -67°; P2-C4-C5-N6 172°; C4-C5-N6-H30 -72°; C4-C5-O7-H32 -66°; C8-C9-C10-S11 57°; hydrogen bond N12-H···N6 1.97 Å; hydrogen bond O22-H···O14 2.04 Å	19.2

### CP(C)[C@]1([C@H](N)O)C[C@@](CS(N)(=O)=O)(C(F)F)S[C@H]1CCO

conformer	shape	energy above the lowest (kJ/mol)
1	C1-P2-C4-C5 -170°; P2-C4-C5-N6 49°; C4-C5-N6-H30 -62°; C4-C5-O7-H32 173°; C8-C9-C10-S11 -44°	0.0
2	C1-P2-C4-C5 23°; P2-C4-C5-N6 -166°; C4-C5-N6-H30 86°; C4-C5-O7-H32 165°; C8-C9-C10-S11 56°	8.3
3	C1-P2-C4-C5 26°; P2-C4-C5-N6 62°; C4-C5-N6-H30 176°; C4-C5-O7-H32 -68°; C8-C9-C10-S11 61°	12.6
4	C1-P2-C4-C5 -41°; P2-C4-C5-N6 -56°; C4-C5-N6-H30 85°; C4-C5-O7-H32 154°; C8-C9-C10-S11 61°	20.5
5	C1-P2-C4-C5 -38°; P2-C4-C5-N6 -60°; C4-C5-N6-H30 85°; C4-C5-O7-H32 156°; C8-C9-C10-S11 61°	25.0